Acidities (computed, isolated molecules, 298.15 K, ±2 kJ/mol)

NCc1cscc1CN:

ion formed: atom | deprotonation enthalpy (kJ/mol)
[NH-]Cc1cscc1CN: N | 1597

NCc1cscc1CO:

NCc1cscc1C[O-]: O | 1524

NCc1cscc1Cc1ccccc1:

[NH-]Cc1cscc1Cc1ccccc1: N | 1609

NCc1cscc1F:

[NH-]Cc1cscc1F: N | 1623

NCc1cscc1O:

NCc1cscc1[O-]: O | 1456

Nc1ccsc1:

[NH-]c1ccsc1: N | 1548

Nc1cscc1-c1ccccc1:

[NH-]c1cscc1-c1ccccc1: N | 1524

Nc1cscc1C1CC1:

[NH-]c1cscc1C1CC1: N | 1539

Nc1cscc1CO:

[NH-]c1cscc1CO: N | 1500
Nc1cscc1C[O-]: O | 1516

Nc1cscc1Cc1ccccc1:

[NH-]c1cscc1Cc1ccccc1: N | 1527

Nc1cscc1F:

[NH-]c1cscc1F: N | 1530